# Geometry and vibrations (calculated, gas phase, Å, at the energy minimum)

## CON1CCN(CO)CC1, C6H14N2O2

Frequencies (harmonic, cm-1): 16, 71, 129, 174, 203, 258, 274, 318, 337, 382, 392, 434, 498, 509, 538, 629, 811, 839, 869, 955, 969, 1027, 1054, 1068, 1091, 1096, 1113, 1151, 1168, 1181, 1185, 1215, 1223, 1238, 1280, 1306, 1315, 1336, 1358, 1381, 1396, 1400, 1421, 1452, 1465, 1487, 1493, 1497, 1507, 1514, 1518, 1532, 2948, 2950, 2982, 3002, 3004, 3022, 3039, 3082, 3091, 3100, 3102, 3116, 3136, 3818
Zero-point energy: 133.6 kcal/mol
Entropy at 298.15 K (vibrations below 60 cm^-1 counted as 60): 415.8 J/(mol K)
Rotational constants (GHz): 3.814, 0.659, 0.599

24
CON1CCN(CO)CC1 C6H14N2O2
C 0.285 -0.355 -1.418
C 1.195 0.131 0.732
H 0.342 -1.038 -2.267
H 0.476 0.665 -1.786
H -0.272 0.742 2.185
H 1.936 -0.186 1.463
H 3.014 0.206 -1.159
H -0.409 -0.954 1.671
N 1.271 -0.755 -0.424
H 1.419 1.169 0.442
H -3.219 1.970 -0.078
H -4.074 1.407 1.381
C -1.105 -0.412 -0.816
O -2.455 0.316 0.912
O 3.503 -1.421 -0.106
C -3.098 1.576 0.932
H -1.337 -1.439 -0.509
C 2.601 -0.796 -0.983
H 2.540 -1.322 -1.940
H 3.121 -2.274 0.118
N -1.157 0.490 0.327
H -2.536 2.294 1.530
H -1.847 -0.083 -1.541
C -0.193 0.066 1.335

## CON1CCN(N(C)C)CC1, C7H17N3O

Frequencies (harmonic, cm-1): 16, 71, 106, 178, 193, 219, 252, 276, 282, 290, 325, 380, 386, 436, 473, 502, 508, 527, 612, 775, 825, 871, 913, 964, 968, 1031, 1044, 1062, 1094, 1096, 1112, 1114, 1156, 1164, 1184, 1188, 1211, 1222, 1252, 1265, 1280, 1306, 1311, 1329, 1353, 1381, 1394, 1417, 1438, 1459, 1465, 1487, 1488, 1492, 1497, 1503, 1505, 1510, 1515, 1518, 1520, 2957, 2959, 2967, 2979, 3003, 3006, 3020, 3084, 3087, 3089, 3090, 3098, 3100, 3113, 3131, 3134, 3145
Zero-point energy: 158.2 kcal/mol
Entropy at 298.15 K (vibrations below 60 cm^-1 counted as 60): 441.2 J/(mol K)
Rotational constants (GHz): 2.924, 0.546, 0.529

28
CON1CCN(N(C)C)CC1 C7H17N3O
C 0.506 0.387 0.857
H 1.602 -3.837 0.348
H -0.570 -1.783 -2.080
H 2.318 -4.333 -1.207
C -1.041 -0.031 -0.919
H 2.120 -1.036 0.963
H -2.701 2.442 1.638
N 0.758 -1.591 -0.497
H -1.274 1.706 2.383
N -0.317 0.993 -0.186
H 2.148 -0.003 -0.485
H 0.591 -0.447 -2.261
H -1.722 -0.603 -0.270
N -1.216 2.010 0.260
H -1.631 0.463 -1.687
C -1.921 1.697 1.496
C 1.531 -3.748 -0.736
H -0.032 3.489 -0.584
H -1.219 4.052 0.609
C -0.046 -0.987 -1.552
C -0.503 3.267 0.369
H 0.267 3.260 1.153
H 1.043 1.172 1.390
H 0.556 -4.114 -1.062
H -0.092 -0.181 1.583
O 1.739 -2.411 -1.148
H -2.396 0.721 1.418
C 1.501 -0.555 0.207